# Conformers (computed, isolated molecules, atoms numbered as in the SMILES, hydrogens last, from a machine-learned potential, ±0.004 eV)

## COc1ccc(C[C@@H](Cl)Br)cc1

| conformer | shape | relative energy (eV) |
| --- | --- | --- |
| 1 | C1-O2-C3-C4 -180°; C5-C6-C7-C8 81°; C6-C7-C8-Cl9 66° | 0.000 |
| 2 | C1-O2-C3-C4 -1°; C5-C6-C7-C8 88°; C6-C7-C8-Cl9 -62° | 0.036 |
| 3 | C1-O2-C3-C4 180°; C5-C6-C7-C8 -174°; C6-C7-C8-Cl9 -65° | 0.153 |
| 4 | C1-O2-C3-C4 -180°; C5-C6-C7-C8 8°; C6-C7-C8-Cl9 -66° | 0.164 |

## CC(=O)Nc1c([Si](C)(C)C)n[nH]c1S

| conformer | shape | relative energy (eV) |
| --- | --- | --- |
| 1 | C1-C2-N4-C5 -179°; C2-N4-C5-C6 129°; C5-C6-Si7-C8 27°; N12-C13-S14-H29 -131° | 0.000 |
| 2 | C1-C2-N4-C5 -179°; C2-N4-C5-C6 128°; C5-C6-Si7-C8 48°; N12-C13-S14-H29 -129° | 0.000 |
| 3 | C1-C2-N4-C5 -172°; C2-N4-C5-C6 -53°; C5-C6-Si7-C8 -145°; N12-C13-S14-H29 98° | 0.051 |
| 4 | C1-C2-N4-C5 11°; C2-N4-C5-C6 91°; C5-C6-Si7-C8 62°; N12-C13-S14-H29 169° | 0.104 |

## CC(=O)N[C@@H]1C[C@@H]1P(C)C

| conformer | shape | relative energy (eV) |
| --- | --- | --- |
| 1 | C1-C2-N4-C5 180°; C2-N4-C5-C6 148°; C6-C7-P8-C9 87° | 0.000 |
| 2 | C1-C2-N4-C5 177°; C2-N4-C5-C6 -124°; C6-C7-P8-C9 88° | 0.046 |
| 3 | C1-C2-N4-C5 -180°; C2-N4-C5-C6 -123°; C6-C7-P8-C9 87° | 0.046 |
| 4 | C1-C2-N4-C5 176°; C2-N4-C5-C6 -114°; C6-C7-P8-C9 86° | 0.046 |
| 5 | C1-C2-N4-C5 -178°; C2-N4-C5-C6 -147°; C6-C7-P8-C9 94° | 0.047 |

## CC(=O)N[C@@H]1C[C@H]1P(C)C

| conformer | shape | relative energy (eV) |
| --- | --- | --- |
| 1 | C1-C2-N4-C5 176°; C2-N4-C5-C6 145°; C6-C7-P8-C9 -94° | 0.000 |
| 2 | C1-C2-N4-C5 -10°; C2-N4-C5-C6 150°; C6-C7-P8-C9 -87° | 0.072 |
| 3 | C1-C2-N4-C5 -173°; C2-N4-C5-C6 -77°; C6-C7-P8-C9 -96° | 0.074 |
| 4 | C1-C2-N4-C5 10°; C2-N4-C5-C6 -80°; C6-C7-P8-C9 -96° | 0.090 |
| 5 | C1-C2-N4-C5 174°; C2-N4-C5-C6 156°; C6-C7-P8-C9 153° | 0.095 |